**Conformers, computed (gas phase, atoms numbered as in the SMILES, hydrogens last, from a machine-learned potential, ±0.1 kcal/mol)**

**C=C(c1nn[nH]n1)[C@@H](CB(O)O)[C@@H]1Cc2cccnc2[C@H]1/C=N/O**

conformer: shape, energy above the lowest (kcal/mol)
1: C1-C2-C3-N4 -177°; C1-C2-C8-C9 110°; C2-C8-C9-B10 -60°; C8-C9-B10-O11 132°; C9-B10-O11-H31 178°, 0.00
2: C1-C2-C3-N4 15°; C1-C2-C8-C9 115°; C2-C8-C9-B10 -52°; C8-C9-B10-O11 -61°; C9-B10-O11-H31 178°, 0.60
3: C1-C2-C3-N4 -3°; C1-C2-C8-C9 -33°; C2-C8-C9-B10 -53°; C8-C9-B10-O11 -42°; C9-B10-O11-H31 179°, 1.51
4: C1-C2-C3-N4 163°; C1-C2-C8-C9 -28°; C2-C8-C9-B10 -155°; C8-C9-B10-O11 42°; C9-B10-O11-H31 -2°, 2.18
5: C1-C2-C3-N4 -132°; C1-C2-C8-C9 117°; C2-C8-C9-B10 -170°; C8-C9-B10-O11 -138°; C9-B10-O11-H31 6°; hydrogen bond O11-H···O24 2.27 Å, 3.13

**C=C(c1nn[nH]n1)[C@@H](CB(O)O)[C@@H]1Cc2cccnc2[C@H]1/C=N\O**

1: C1-C2-C3-N4 -13°; C1-C2-C8-C9 -24°; C2-C8-C9-B10 -59°; C8-C9-B10-O11 151°; C9-B10-O11-H31 178°, 0.00
2: C1-C2-C3-N4 26°; C1-C2-C8-C9 119°; C2-C8-C9-B10 -64°; C8-C9-B10-O11 146°; C9-B10-O11-H31 177°, 0.70
3: C1-C2-C3-N4 -167°; C1-C2-C8-C9 110°; C2-C8-C9-B10 -59°; C8-C9-B10-O11 -53°; C9-B10-O11-H31 180°, 1.05
4: C1-C2-C3-N4 -27°; C1-C2-C8-C9 145°; C2-C8-C9-B10 -52°; C8-C9-B10-O11 122°; C9-B10-O11-H31 -179°, 3.22

**C=C(c1nnc([Si](C)(C)C)s1)N(CO)COCC**

1: C1-C2-C3-N4 137°; N5-C6-Si7-C8 -12°; C1-C2-N12-C13 177°; C2-N12-C13-O14 86°; N12-C13-O14-H32 -74°; hydrogen bond O14-H···N4 2.00 Å, 0.00
2: C1-C2-C3-N4 155°; N5-C6-Si7-C8 -37°; C1-C2-N12-C13 146°; C2-N12-C13-O14 108°; N12-C13-O14-H32 -64°; hydrogen bond O14-H···N4 2.10 Å, 0.49
3: C1-C2-C3-N4 144°; N5-C6-Si7-C8 126°; C1-C2-N12-C13 162°; C2-N12-C13-O14 96°; N12-C13-O14-H32 -69°; hydrogen bond O14-H···N4 2.03 Å, 1.84
4: C1-C2-C3-N4 32°; N5-C6-Si7-C8 -108°; C1-C2-N12-C13 -115°; C2-N12-C13-O14 68°; N12-C13-O14-H32 -69°, 3.90

**C=C(c1nnc[nH]1)N(C)[C@@H]1Cc2cnnnc2CCCN1**

1: C1-C2-C3-N4 -59°; C1-C2-N8-C9 1°; C2-N8-C10-C11 -71°, 0.00
2: C1-C2-C3-N4 39°; C1-C2-N8-C9 10°; C2-N8-C10-C11 -168°, 0.34
3: C1-C2-C3-N4 21°; C1-C2-N8-C9 -107°; C2-N8-C10-C11 -178°, 2.10
4: C1-C2-C3-N4 -36°; C1-C2-N8-C9 -9°; C2-N8-C10-C11 -75°, 2.42
5: C1-C2-C3-N4 32°; C1-C2-N8-C9 29°; C2-N8-C10-C11 -39°, 2.77

**C=C(c1nnncc1C(C)=O)[N+](=O)[O-]**

1: C1-C2-C3-N4 38°; C7-C8-C9-C10 40°; C1-C2-N12-O13 -162°, 0.00
2: C1-C2-C3-N4 -38°; C7-C8-C9-C10 146°; C1-C2-N12-O13 163°, 2.10
3: C1-C2-C3-N4 77°; C7-C8-C9-C10 153°; C1-C2-N12-O13 -174°, 3.59

**C=C(c1noc(O)n1)N(CN)CO**

1: C1-C2-C3-N4 51°; O5-C6-O7-H16 -179°; C1-C2-N9-C10 18°; C2-N9-C10-N11 67°; N9-C10-N11-H19 -62°; hydrogen bond O13-H···N8 2.07 Å, 0.00
2: C1-C2-C3-N4 157°; O5-C6-O7-H16 180°; C1-C2-N9-C10 -10°; C2-N9-C10-N11 82°; N9-C10-N11-H19 -52°; hydrogen bond O13-H···N4 2.17 Å, 0.29
3: C1-C2-C3-N4 164°; O5-C6-O7-H16 180°; C1-C2-N9-C10 152°; C2-N9-C10-N11 103°; N9-C10-N11-H19 -83°; hydrogen bond N11-H···N4 2.23 Å; hydrogen bond O13-H···N11 2.11 Å, 1.76
4: C1-C2-C3-N4 162°; O5-C6-O7-H16 180°; C1-C2-N9-C10 136°; C2-N9-C10-N11 125°; N9-C10-N11-H19 170°; hydrogen bond O13-H···N11 2.07 Å, 2.08
5: C1-C2-C3-N4 164°; O5-C6-O7-H16 180°; C1-C2-N9-C10 131°; C2-N9-C10-N11 132°; N9-C10-N11-H19 170°, 2.42